# Conformers, computed (isolated molecules, atoms numbered as in the SMILES, hydrogens last, from a machine-learned potential, ±0.1 kcal/mol)

## ClCc1ccc(Cc2ccccc2)cc1

conformer: shape | relative energy (kcal/mol)
1: Cl1-C2-C3-C4 86°; C5-C6-C7-C8 -132°; C6-C7-C8-C9 63° | 0.00
2: Cl1-C2-C3-C4 91°; C5-C6-C7-C8 -116°; C6-C7-C8-C9 51° | 0.00
3: Cl1-C2-C3-C4 89°; C5-C6-C7-C8 114°; C6-C7-C8-C9 113° | 0.03
4: Cl1-C2-C3-C4 -91°; C5-C6-C7-C8 -67°; C6-C7-C8-C9 136° | 0.05
5: Cl1-C2-C3-C4 91°; C5-C6-C7-C8 -109°; C6-C7-C8-C9 34° | 0.08

## O=S(=O)(Nc1cncc2nc[nH]c12)[C@@H]1OCCC[C@@H]1CO

1: O1-S2-N4-C5 -170°; S2-N4-C5-C6 117°; O1-S2-C14-O15 58°; C18-C19-C20-O21 155°; C19-C20-O21-H37 84°; S2 on C14 equatorial; C20 on C19 axial; hydrogen bond N12-H···O3 2.11 Å; hydrogen bond O21-H···O1 2.01 Å | 0.00
2: O1-S2-N4-C5 40°; S2-N4-C5-C6 139°; O1-S2-C14-O15 -31°; C18-C19-C20-O21 -57°; C19-C20-O21-H37 -103°; S2 on C14 axial; C20 on C19 equatorial; hydrogen bond N4-H···O21 2.10 Å; hydrogen bond N12-H···O1 1.93 Å; hydrogen bond O21-H···O3 2.07 Å | 1.95
3: O1-S2-N4-C5 60°; S2-N4-C5-C6 117°; O1-S2-C14-O15 -171°; C18-C19-C20-O21 55°; C19-C20-O21-H37 -86°; S2 on C14 equatorial; C20 on C19 axial; hydrogen bond N12-H···O1 2.10 Å | 2.84
4: O1-S2-N4-C5 57°; S2-N4-C5-C6 83°; O1-S2-C14-O15 154°; C18-C19-C20-O21 149°; C19-C20-O21-H37 29°; S2 on C14 equatorial; C20 on C19 axial; hydrogen bond N12-H···O21 1.87 Å; hydrogen bond O21-H···O1 1.87 Å | 3.40
5: O1-S2-N4-C5 -49°; S2-N4-C5-C6 -122°; O1-S2-C14-O15 -32°; C18-C19-C20-O21 -57°; C19-C20-O21-H37 -103°; S2 on C14 axial; C20 on C19 equatorial; hydrogen bond N4-H···O21 2.05 Å; hydrogen bond N12-H···O1 2.05 Å; hydrogen bond O21-H···O3 2.07 Å | 4.83

## O=S(=O)(Nc1cncc2nc[nH]c12)[C@@H]1OCCC[C@H]1CO

1: O1-S2-N4-C5 64°; S2-N4-C5-C6 134°; O1-S2-C14-O15 -42°; C18-C19-C20-O21 74°; C19-C20-O21-H37 89°; S2 on C14 equatorial; C20 on C19 equatorial; hydrogen bond N12-H···O1 1.97 Å; hydrogen bond O21-H···O3 2.18 Å | 0.00
2: O1-S2-N4-C5 -177°; S2-N4-C5-C6 115°; O1-S2-C14-O15 70°; C18-C19-C20-O21 71°; C19-C20-O21-H37 87°; hydrogen bond N12-H···O3 2.18 Å; hydrogen bond O21-H···O3 2.16 Å | 2.23
3: O1-S2-N4-C5 -168°; S2-N4-C5-C6 117°; O1-S2-C14-O15 62°; C18-C19-C20-O21 60°; C19-C20-O21-H37 173°; hydrogen bond N12-H···O3 2.10 Å | 3.17
4: O1-S2-N4-C5 -63°; S2-N4-C5-C6 -124°; O1-S2-C14-O15 -48°; C18-C19-C20-O21 -60°; C19-C20-O21-H37 82°; S2 on C14 axial; C20 on C19 axial; hydrogen bond N12-H···O1 2.02 Å | 3.64
5: O1-S2-N4-C5 -169°; S2-N4-C5-C6 116°; O1-S2-C14-O15 61°; C18-C19-C20-O21 -64°; C19-C20-O21-H37 -73°; hydrogen bond N12-H···O3 2.12 Å | 3.95